## Calculated reaction thermochemistry (gas phase, 298.15 K, machine-learned potential, ±1 kcal/mol)

reaction,heat of reaction (kcal/mol),ΔG (kcal/mol)
CN(C)CNS(=O)(=O)c1cccc(C(C)(C)C)c1 + ClCl (chlorine) → CN(C)CNS(=O)(=O)c1ccc(Cl)c(C(C)(C)C)c1 + Cl (hydrogen chloride),-25.3,-24.4
CN(C)CNS(=O)(=O)c1cccc(C(C)(C)C)c1 + ClCl (chlorine) → CN(CCl)CNS(=O)(=O)c1cccc(C(C)(C)C)c1 + Cl (hydrogen chloride),-35.4,-34.2